Vibrations (computed, gas phase, harmonic)

**CC(=O)O[C@@H](O)/C=C\C(=O)F, C6H7FO4**

Harmonic vibrations (cm^-1): 27, 53, 68, 90, 126, 163, 185, 243, 330, 350, 417, 446, 525, 555, 591, 627, 669, 716, 744, 824, 887, 944, 977, 1013, 1041, 1066, 1076, 1142, 1156, 1221, 1288, 1292, 1393, 1406, 1419, 1479, 1484, 1487, 1706, 1787, 1863, 3068, 3109, 3144, 3185, 3193, 3224, 3787
Zero-point energy: 3.570 eV
Entropy at 298.15 K (vibrations below 60 cm^-1 counted as 60): 444.6 J/(mol K)
Rotational constants (GHz): 1.777, 0.686, 0.558

**CC(=O)O[C@@H](O)/C=C/C(=O)c1ccc(N)cc1, C12H13NO4**

Harmonic vibrations (cm^-1): 10, 22, 50, 56, 67, 95, 113, 121, 147, 194, 222, 247, 288, 315, 331, 364, 382, 412, 416, 490, 502, 539, 554, 561, 597, 619, 646, 653, 688, 707, 755, 822, 830, 847, 863, 882, 935, 960, 972, 987, 997, 1010, 1028, 1038, 1046, 1076, 1092, 1146, 1190, 1199, 1225, 1274, 1295, 1310, 1322, 1325, 1358, 1373, 1392, 1420, 1470, 1474, 1480, 1487, 1558, 1624, 1650, 1670, 1690, 1730, 1779, 3042, 3068, 3144, 3175, 3177, 3185, 3192, 3208, 3210, 3235, 3578, 3686, 3783
Zero-point energy: 6.427 eV
Entropy at 298.15 K (vibrations below 60 cm^-1 counted as 60): 553.0 J/(mol K)
Rotational constants (GHz): 1.569, 0.147, 0.138

**CC(=O)O[C@@H](O)/C=C\C=O, C6H8O4**

Harmonic vibrations (cm^-1): 15, 58, 79, 122, 130, 158, 187, 268, 358, 387, 428, 480, 549, 569, 620, 665, 720, 761, 937, 961, 999, 1010, 1016, 1038, 1076, 1121, 1162, 1223, 1282, 1292, 1375, 1393, 1419, 1441, 1478, 1481, 1487, 1690, 1749, 1782, 2960, 3068, 3081, 3144, 3184, 3185, 3201, 3782
Zero-point energy: 3.755 eV
Entropy at 298.15 K (vibrations below 60 cm^-1 counted as 60): 432.2 J/(mol K)
Rotational constants (GHz): 2.049, 0.769, 0.627